Torsional profiles (computed, isolated molecules, the rest relaxed at each angle, atoms numbered as in the SMILES, hydrogens last, ±0.4 kJ/mol):

**Fc1nccc([C@@H]2CO2)n1**

C5-C6-C7-C8 angle (degrees)	energy (kJ/mol)
-150	7
-120	13
-90	21
-60	22
-30	18
0	13
30	3
60	0
90	5
120	13
150	14
180	8

**C[C@@H](Cl)c1ccc(Cl)cc1**

C1-C2-C4-C5 angle (degrees)	energy (kJ/mol)
-150	8
-120	5
-90	2
-60	0
-30	2
0	4
30	7
60	5
90	1
120	0
150	2
180	4

**[SiH3]/C=C/c1cccc(-c2ccc(Cl)cc2)c1**

C2-C3-C4-C5 angle (degrees)	energy (kJ/mol)
-150	1
-120	9
-90	17
-60	10
-30	2
0	0
30	2
60	10
90	17
120	9
150	1
180	0

**O=C1CC(=O)N(O)C(=O)N1**

C4-N6-O7-H13 angle (degrees)	energy (kJ/mol)
-150	5
-120	11
-90	12
-60	10
-30	5
0	0
30	5
60	10
90	12
120	11
150	5
180	3

**COc1ccc(C(Cl)Cl)cc1**

C1-O2-C3-C4 angle (degrees)	energy (kJ/mol)
-150	5
-120	13
-90	15
-60	13
-30	5
0	1
30	5
60	13
90	15
120	13
150	5
180	0